**Computed isomers (isolated molecules, 298.15 K)**

**C3H4O4 (±0.17 kcal/mol)**

{"isomer": "O=C(O)C/C=[O+]/[O-]", "enthalpy_above_the_lowest_of_these_kcal_per_mol": 8.1}
{"isomer": "O=C(O)C/C=[O+]\\[O-]", "enthalpy_above_the_lowest_of_these_kcal_per_mol": 0.0}

**C7H13N3O (±0.5 kcal/mol)**

{"isomer": "CC(C)CNC(=O)CC=[N+]=[N-]", "enthalpy_above_the_lowest_of_these_kcal_per_mol": 14.2}
{"isomer": "CN(C)CN(C)C(=O)CC#N", "enthalpy_above_the_lowest_of_these_kcal_per_mol": 0.0}

**C12H13F4NO3S (±0.3 kcal/mol)**

{"isomer": "O[C@H](F)C[C@@]1(Oc2cccnc2)SCC[C@@H]1OC(F)(F)F", "enthalpy_above_the_lowest_of_these_kcal_per_mol": 1.9}
{"isomer": "O[C@H](F)C[C@]1(Oc2cccnc2)SCC[C@H]1OC(F)(F)F", "enthalpy_above_the_lowest_of_these_kcal_per_mol": 1.9}
{"isomer": "O[C@H](F)C[C@]1(Oc2cccnc2)SCC[C@@H]1OC(F)(F)F", "enthalpy_above_the_lowest_of_these_kcal_per_mol": 0.1}
{"isomer": "O[C@H](F)C[C@@]1(Oc2cccnc2)SCC[C@H]1OC(F)(F)F", "enthalpy_above_the_lowest_of_these_kcal_per_mol": 0.0}

**C10H14N2O (±0.2 kcal/mol)**

{"isomer": "CC(C)(C)c1ccc(/C=N\\O)nc1", "enthalpy_above_the_lowest_of_these_kcal_per_mol": 0.9}
{"isomer": "CC(C)(C)c1ccc(/C=N/O)nc1", "enthalpy_above_the_lowest_of_these_kcal_per_mol": 0.0}

**C13H25N3O2 (±0.3 kcal/mol)**

{"isomer": "CC[C@H](C)NC(=O)[C@@H]1[C@H](NO)[C@@H](C)C[C@]2(C)N[C@@H]12", "enthalpy_above_the_lowest_of_these_kcal_per_mol": 39.7}
{"isomer": "CC[C@H](C)NC(=O)[C@H]1[C@H](NO)[C@H](C)C[C@]2(C)N[C@H]12", "enthalpy_above_the_lowest_of_these_kcal_per_mol": 0.0}

**C14H20F3N3O2 (±0.3 kcal/mol)**

{"isomer": "CN[C@]12CC[C@H](OC(F)(F)F)[C@@H]1NCC[C@@H]2Oc1ccc[nH]1", "enthalpy_above_the_lowest_of_these_kcal_per_mol": 3.7}
{"isomer": "CN[C@]12CC[C@H](OC(F)(F)F)[C@@H]1NCC[C@H]2Oc1ccc[nH]1", "enthalpy_above_the_lowest_of_these_kcal_per_mol": 3.0}
{"isomer": "CN[C@]12CC[C@H](OC(F)(F)F)[C@H]1NCC[C@@H]2Oc1ccc[nH]1", "enthalpy_above_the_lowest_of_these_kcal_per_mol": 2.2}
{"isomer": "CN[C@]12CC[C@H](OC(F)(F)F)[C@H]1NCC[C@H]2Oc1ccc[nH]1", "enthalpy_above_the_lowest_of_these_kcal_per_mol": 0.0}

**C8H14FO2PS (±0.2 kcal/mol)**

{"isomer": "CP(C)[C@@]1(OCS)C[C@@](F)(C=O)C1", "enthalpy_above_the_lowest_of_these_kcal_per_mol": 1.3}
{"isomer": "CP(C)[C@@]1(OCS)C[C@](F)(C=O)C1", "enthalpy_above_the_lowest_of_these_kcal_per_mol": 0.0}

**C6H11F (±0.17 kcal/mol)**

{"isomer": "CC(C)(C)/C=C\\F", "enthalpy_above_the_lowest_of_these_kcal_per_mol": 1.3}
{"isomer": "CC(C)(C)/C=C/F", "enthalpy_above_the_lowest_of_these_kcal_per_mol": 0.0}